## Bond strengths, computed (gas phase, 298.15 K, some bonds left out, machine-learned potential, ±0.02 eV)

### C#Cc1cc(CC)n[nH]1

bond	radicals formed	bond dissociation enthalpy (eV)
C-C	[C]#C + CCc1c[c][nH]n1	6.333
C-C	C#Cc1c[c]n[nH]1 + [CH2]C	4.705
C-C	C#Cc1cc([CH2])n[nH]1 + [CH3]	3.464
C-H	[C]#Cc1cc(CC)n[nH]1 + [H]	5.538
C-H	C#Cc1[c]c(CC)n[nH]1 + [H]	5.241
C-H	C#Cc1cc([CH]C)n[nH]1 + [H]	3.867
C-H	C#Cc1cc(C[CH2])n[nH]1 + [H]	4.406
N-H	C#CC1=CC(CC)=N[N]1 + [H]	4.441

### CC(C)(C)c1cccc(NC(=O)CF)c1

bond	radicals formed	bond dissociation enthalpy (eV)
C-C	[CH3] + C[C](C)c1cccc(NC(=O)CF)c1	3.322
C-C	C[C](C)C + O=C(CF)Nc1c[c]ccc1	4.286
C-N	CC(C)(C)c1c[c]ccc1 + [NH]C(=O)CF	4.973
C-N	CC(C)(C)c1cccc([NH])c1 + O=[C]CF	3.781
C-C	CC(C)(C)c1cccc(N[C]=O)c1 + [CH2]F	3.852
C-F	[CH2]C(=O)Nc1cccc(C(C)(C)C)c1 + [F]	4.695
C-H	[CH2]C(C)(C)c1cccc(NC(=O)CF)c1 + [H]	4.444
C-H	CC(C)(C)c1[c]ccc(NC(=O)CF)c1 + [H]	4.861
C-H	CC(C)(C)c1c[c]cc(NC(=O)CF)c1 + [H]	4.883
C-H	CC(C)(C)c1cc[c]c(NC(=O)CF)c1 + [H]	4.924
N-H	CC(C)(C)c1cccc([N]C(=O)CF)c1 + [H]	4.388
C-H	CC(C)(C)c1cccc(NC(=O)[CH]F)c1 + [H]	4.129
C-H	CC(C)(C)c1[c]c(NC(=O)CF)ccc1 + [H]	4.855

### COC(=O)c1cccc2ccc(S)nc12

bond	radicals formed	bond dissociation enthalpy (eV)
C-O	[CH3] + [O]C(=O)c1cccc2ccc(S)nc12	3.651
C-C	CO[C]=O + Sc1ccc2ccc[c]c2n1	4.543
C-S	COC(=O)c1cccc2cc[c]nc12 + [SH]	3.667
C-H	COC(=O)c1[c]ccc2ccc(S)nc12 + [H]	4.939
C-H	COC(=O)c1c[c]cc2ccc(S)nc12 + [H]	4.924
C-H	COC(=O)c1cc[c]c2ccc(S)nc12 + [H]	4.901
C-H	COC(=O)c1cccc2[c]cc(S)nc12 + [H]	4.886
C-H	COC(=O)c1cccc2c[c]c(S)nc12 + [H]	4.929
S-H	COC(=O)c1cccc2ccc([S])nc12 + [H]	3.784

### CC(=O)OC1CC(S(C)(=O)=O)CCC1=O

bond	radicals formed	bond dissociation enthalpy (eV)
C-C	[CH3] + CS(=O)(=O)C1CCC(=O)C(O[C]=O)C1	4.174
C-O	C[C]=O + CS(=O)(=O)C1CCC(=O)C([O])C1	4.248
C-O	CC([O])=O + CS(=O)(=O)C1C[CH]C(=O)CC1	3.477
C-S	CC(=O)OC1C[CH]CCC1=O + C[S](=O)=O	3.040
C-S	CC(=O)OC1CC([S](=O)=O)CCC1=O + [CH3]	3.107
C-H	[CH2]C(=O)OC1CC(S(C)(=O)=O)CCC1=O + [H]	4.285
C-H	CC(=O)O[C]1CC(S(C)(=O)=O)CCC1=O + [H]	3.889
C-H	CC(=O)OC1[CH]C(S(C)(=O)=O)CCC1=O + [H]	4.259
C-H	CC(=O)OC1C[C](S(C)(=O)=O)CCC1=O + [H]	4.229
C-H	[CH2]S(=O)(=O)C1CCC(=O)C(OC(C)=O)C1 + [H]	4.531
C-H	CC(=O)OC1CC(S(C)(=O)=O)[CH]CC1=O + [H]	4.212
C-H	CC(=O)OC1CC(S(C)(=O)=O)C[CH]C1=O + [H]	4.036

### C=CCCF

bond	radicals formed	bond dissociation enthalpy (eV)
C-C	[CH]=C + [CH2]CF	4.381
C-C	[CH2]C=C + [CH2]F	3.346
C-F	[CH2]CC=C + [F]	4.904
C-H	[CH]=CCCF + [H]	4.816
C-H	C=[C]CCF + [H]	4.690
C-H	C=C[CH]CF + [H]	3.732
C-H	C=CC[CH]F + [H]	4.320

### FC(F)(F)c1ccc(C2NC2CCl)cc1

bond	radicals formed	bond dissociation enthalpy (eV)
C-F	[F] + F[C](F)c1ccc(C2NC2CCl)cc1	5.170
C-C	F[C](F)F + ClCC1NC1c1cc[c]cc1	4.809
C-C	FC(F)(F)c1cc[c]cc1 + ClCC1[CH]N1	4.801
C-C	FC(F)(F)c1ccc(C2[CH]N2)cc1 + [CH2]Cl	4.141
C-Cl	[CH2]C1NC1c1ccc(C(F)(F)F)cc1 + [Cl]	3.506
C-H	FC(F)(F)c1[c]cc(C2NC2CCl)cc1 + [H]	4.941
C-H	FC(F)(F)c1c[c]c(C2NC2CCl)cc1 + [H]	4.941
C-H	FC(F)(F)c1ccc([C]2NC2CCl)cc1 + [H]	4.190
N-H	FC(F)(F)c1ccc(C2[N]C2CCl)cc1 + [H]	4.210
C-H	FC(F)(F)c1ccc(C2N[C]2CCl)cc1 + [H]	4.417
C-H	FC(F)(F)c1ccc(C2NC2[CH]Cl)cc1 + [H]	4.085

### C=C(C)CC(=N)OC

bond	radicals formed	bond dissociation enthalpy (eV)
C-C	C=[C]CC(=N)OC + [CH3]	4.346
C-C	C=[C]C + [CH2]C(=N)OC	4.036
C-C	[CH2]C(=C)C + CO[C]=N	3.550
C-O	C=C(C)C[C]=N + C[O]	4.314
C-O	C=C(C)CC(=N)[O] + [CH3]	3.475
C-H	[CH]=C(C)CC(=N)OC + [H]	4.870
C-H	[CH2]C(=C)CC(=N)OC + [H]	3.847
C-H	C=C(C)[CH]C(=N)OC + [H]	3.757
N-H	C=C(C)CC(=[N])OC + [H]	4.300
C-H	[CH2]OC(=N)CC(=C)C + [H]	4.298

### OC1CCNC2CCC2C1

bond	radicals formed	bond dissociation enthalpy (eV)
C-O	[OH] + [CH]1CCNC2CCC2C1	4.102
O-H	[O]C1CCNC2CCC2C1 + [H]	4.582
C-H	O[C]1CCNC2CCC2C1 + [H]	4.057
C-H	OC1[CH]CNC2CCC2C1 + [H]	4.284
C-H	OC1C[CH]NC2CCC2C1 + [H]	3.984
N-H	OC1CC[N]C2CCC2C1 + [H]	4.037
C-H	OC1CCN[C]2CCC2C1 + [H]	3.982
C-H	OC1CCNC2[CH]CC2C1 + [H]	4.325
C-H	OC1CCNC2C[CH]C2C1 + [H]	4.332
C-H	OC1CCNC2CC[C]2C1 + [H]	4.245
C-H	OC1[CH]C2CCC2NCC1 + [H]	4.229